# Isomers (computed, isolated molecules, 298.15 K, ±0.5 kcal/mol)

## C18H34N2O3Si

isomer	enthalpy above the lowest of these (kcal/mol)
CO[C@H]1C[C@]1(NO[Si](C)(C)C)O[C@@]12CCCC[C@@H]1[C@H]1CCC[C@H]1N2	0.0
CO[C@H]1C[C@]1(NO[Si](C)(C)C)O[C@@]12CCCC[C@H]1[C@@H]1CCC[C@@H]1N2	1.8
CO[C@H]1C[C@]1(NO[Si](C)(C)C)O[C@@]12CCCC[C@H]1[C@H]1CCC[C@H]1N2	4.3
CO[C@H]1C[C@]1(NO[Si](C)(C)C)O[C@@]12CCCC[C@@H]1[C@@H]1CCC[C@H]1N2	15.7

## C11H13FO3

isomer	enthalpy above the lowest of these (kcal/mol)
CCCOC(=O)OCc1ccc(F)cc1	0.0
C[C@H](CO)OC(=O)Cc1ccc(F)cc1	0.6
Cc1ccc(COC(=O)OCCF)cc1	1.8
CC(=O)C[C@H](O)[C@@H](O)c1ccc(F)cc1	5.9
O=C(Cc1ccc(F)cc1)[C@H](O)CCO	11.4
C[C@H](CF)OC(=O)COc1ccccc1	13.1
O=C(COc1ccccc1)C[C@H](O)CF	21.7
CC(=O)COCOCc1ccc(F)cc1	27.6